Deprotonation enthalpies of COC(=O)CNS(=O)(=O)CC(F)(F)F, computed (gas phase, 298.15 K, ±0.6 kcal/mol)

ion formed	atom	deprotonation enthalpy (kcal/mol)
COC(=O)C[N-]S(=O)(=O)CC(F)(F)F	N	334.9
COC(=O)[CH-]NS(=O)(=O)CC(F)(F)F	C	344.8
COC(=O)CNS(=O)(=O)[CH-]C(F)(F)F	C	345.5